**Calculated electron affinities of radicals (isolated molecules, 298.15 K, machine-learned potential, ±0.03 eV)**

| radical | anion | electron affinity (eV) |
| --- | --- | --- |
| Cc1csc([S])n1 | Cc1csc([S-])n1 | 2.671 |
| [NH]C(=O)c1cccc(NCC(=O)O)c1 | [NH-]C(=O)c1cccc(NCC(=O)O)c1 | 3.231 |
| NC(=O)c1cccc([N]CC(=O)O)c1 | NC(=O)c1cccc([N-]CC(=O)O)c1 | 2.801 |
| NC(=O)c1cccc(N[CH]C(=O)O)c1 | NC(=O)c1cccc(N[CH-]C(=O)O)c1 | 1.638 |